# Geometry, computed (isolated molecules, Å, at the energy minimum)

## C[C@]12C[C@H]1C[C@@H](C(=O)N[C@@H]1CCCCN1)CCN2, C14H25N3O

Rotational constants (GHz): 1.058, 0.164, 0.160

43
C[C@]12C[C@H]1C[C@@H](C(=O)N[C@@H]1CCCCN1)CCN2
H -0.661 3.798 1.254
C -0.509 -4.076 -2.854
H 1.806 3.159 3.943
H 1.648 4.752 0.624
C 1.247 1.824 2.218
H 3.782 2.649 2.597
H -2.878 -4.779 -0.431
C -0.008 1.194 1.638
H -3.107 -3.765 -1.842
H 1.031 1.025 -0.225
C 1.192 3.086 3.057
H 0.220 3.553 3.138
H 0.744 -3.332 -1.452
H 0.276 -4.643 -3.353
C -1.331 -4.973 -1.933
O -2.087 0.079 -0.324
H -1.824 -5.754 -2.515
H -1.604 2.468 -0.480
C 3.379 3.142 1.713
H -1.152 -3.658 -3.633
C -0.086 3.740 0.322
C -0.514 2.512 -0.470
C -1.682 -2.979 -0.441
C 1.874 3.088 1.708
N -0.195 -1.045 -0.846
H -0.175 2.614 -1.502
C -0.868 0.047 -0.391
H 0.754 -0.914 -1.154
H -0.654 -5.474 -1.233
N 1.352 3.787 0.553
C 0.001 1.189 0.101
H 1.980 1.092 2.535
H 3.778 2.658 0.823
H -0.983 -3.342 0.319
H -0.913 1.694 1.986
C -0.894 -2.162 -1.456
C -2.352 -4.152 -1.151
H -0.069 0.169 2.006
H -0.352 4.627 -0.253
H 3.725 4.177 1.721
H -1.590 -1.781 -2.211
N 0.114 -2.951 -2.153
H -2.415 -2.342 0.050

## C(=N/c1nc2ccccc2[nH]1)/c1snc2ccccc12, C15H10N4S

Rotational constants (GHz): 1.079, 0.155, 0.136

30
C(=N/c1nc2ccccc2[nH]1)/c1snc2ccccc12
H -2.057 0.128 -5.848
H -1.498 1.735 -1.724
C -1.407 0.221 -3.832
C -0.424 -0.058 -1.469
H 0.320 -3.222 -4.577
C -0.052 -1.687 -3.100
C 1.860 -0.548 4.729
C 0.362 1.319 3.382
S 0.532 -1.300 -0.768
H 2.447 -1.265 5.285
H -0.973 -2.038 -6.335
H 0.288 2.449 5.231
C -1.498 -0.364 -5.066
H -1.894 1.168 -3.651
H 1.930 -1.673 2.889
C 0.817 0.166 2.714
C -0.874 -1.613 -5.346
H -0.818 2.898 2.525
N -0.926 1.806 0.173
N 0.395 0.182 1.398
C -0.288 1.296 1.271
C -0.671 -0.437 -2.810
C 1.579 -0.785 3.395
C -0.951 1.191 -0.960
C 1.399 0.608 5.383
H 1.641 0.754 6.426
N 0.620 -2.240 -2.080
N -0.341 2.020 2.432
C 0.641 1.563 4.724
C -0.161 -2.274 -4.388

## C(=N\c1nc2ccccc2[nH]1)/c1snc2ccccc12, C15H10N4S

Rotational constants (GHz): 1.018, 0.124, 0.110

30
C(=N\c1nc2ccccc2[nH]1)/c1snc2ccccc12
C -0.773 0.409 0.028
H -0.197 5.510 -1.181
H -0.839 -3.384 0.857
C 0.185 -1.625 0.327
H 1.085 -5.621 1.053
C -2.332 5.391 -0.830
N -4.143 2.369 0.117
N 1.424 -1.283 0.070
S -3.488 0.898 0.338
C 3.512 -2.684 0.063
C 3.978 -3.971 0.271
H -2.479 6.441 -1.042
H 0.219 0.795 -0.204
H 4.175 -1.876 -0.208
C -1.012 4.853 -0.912
C -3.175 3.235 -0.223
C -1.854 2.693 -0.307
N 0.037 -2.948 0.634
C -0.763 3.534 -0.659
N -0.951 -0.829 0.324
C 3.110 -5.020 0.624
H 3.516 -6.010 0.777
C 1.749 -4.813 0.782
H 5.032 -4.179 0.160
C 2.143 -2.455 0.216
H 0.240 3.137 -0.723
C 1.288 -3.517 0.572
C -3.401 4.612 -0.493
C -1.882 1.329 -0.004
H -4.403 5.009 -0.427

## CC(=O)N1[C@H](N)CCN[C@H]1/N=C\c1ccsc1, C11H16N4OS

Rotational constants (GHz): 0.851, 0.252, 0.219

33
CC(=O)N1[C@H](N)CCN[C@H]1/N=C\c1ccsc1
H -1.576 -0.874 3.098
H 0.218 -4.030 0.742
H 2.555 -0.510 -2.615
H 0.804 -0.665 -2.690
H 1.066 2.599 -0.402
C 0.612 -2.518 -0.532
H -0.096 0.022 2.686
N 0.337 -1.392 0.408
C -1.609 4.467 0.910
S 0.098 4.503 0.791
H 1.799 -3.618 0.679
H -2.135 5.263 1.409
H 1.814 -2.910 -2.235
C -0.631 -1.618 1.371
N -0.831 0.138 -0.958
H 2.694 -2.229 -0.876
H -2.387 1.285 -1.489
C 1.768 -2.152 -1.455
C 0.140 3.014 -0.036
C -0.984 -0.466 2.286
H 0.397 0.662 0.691
C -1.455 1.251 -0.927
H -0.297 -2.691 -1.113
C 0.372 -0.031 -0.148
O -1.166 -2.703 1.524
C -1.120 2.498 -0.222
N 0.965 -3.751 0.121
H -3.185 3.139 0.272
C 1.668 -0.756 -2.033
H -1.576 0.283 1.762
N 1.526 0.239 -0.968
C -2.128 3.355 0.318
H 2.344 0.197 -0.370

## CC(=O)N1[C@@H](/N=C\c2ccsc2)NCC[C@H]1N, C11H16N4OS

Rotational constants (GHz): 0.808, 0.259, 0.230

33
CC(=O)N1[C@@H](/N=C\c2ccsc2)NCC[C@H]1N
C 1.353 0.616 2.196
H 0.714 -3.420 -1.275
N 0.947 -1.437 -0.687
N -0.481 -0.500 0.941
O -2.393 1.585 -1.984
H 1.495 -1.209 -1.510
H -0.476 2.321 0.322
C -1.347 1.350 -1.401
C 0.065 -0.070 2.011
H 0.740 2.012 3.808
C 0.180 -0.261 -0.341
H 2.674 -0.438 0.795
H -2.471 -1.440 0.006
H -0.467 -2.848 -0.109
H 0.459 2.518 -1.159
C -1.719 -1.005 -1.825
H -3.460 -0.552 -0.928
C 2.807 2.127 3.197
C 2.523 0.335 1.531
C -0.551 2.463 -0.756
N -2.818 -1.335 -0.940
H -0.509 -0.216 2.926
H -1.548 -3.057 -2.358
H 3.209 2.910 3.816
N -0.839 0.076 -1.328
C 0.080 -2.576 -1.011
H -2.153 -0.621 -2.743
C 1.532 1.646 3.171
H -0.284 -2.028 -3.043
S 3.808 1.316 2.070
C -0.872 -2.231 -2.144
H -1.072 3.392 -0.960
H 0.874 0.576 -0.285

## N#CC[C@H]1CC[C@@H](C(F)F)C1=O, C8H9F2NO

Rotational constants (GHz): 1.999, 0.517, 0.478

21
N#CC[C@H]1CC[C@@H](C(F)F)C1=O
H -0.047 -1.949 -0.224
H -1.151 -0.755 1.992
C -1.477 0.556 0.310
O -1.086 0.087 -2.043
F -2.145 2.653 1.136
C -1.493 2.052 0.110
C 2.569 -1.897 -0.940
C 0.704 -0.322 0.962
F -0.217 2.535 0.118
C 1.494 -1.026 -1.410
H 1.116 -1.397 -2.361
N 3.401 -2.585 -0.527
H 1.237 -1.006 1.617
H -0.578 0.881 2.280
C 0.366 -0.947 -0.390
H -1.960 2.352 -0.826
C -0.786 -0.094 -0.890
H 1.330 0.558 0.807
H -2.518 0.233 0.338
H 1.903 -0.031 -1.588
C -0.662 0.101 1.527